Acidities, computed (isolated molecules, 298.15 K, machine-learned potential, ±1.8 kJ/mol)

**O=CCS**

ion formed: atom | deprotonation enthalpy (kJ/mol)
O=CC[S-]: S | 1433
O=C[CH-]S: C | 1480

**O=CC[N+](=O)[O-]**

O=C[CH-][N+](=O)[O-]: C | 1366

**O=CCc1ccco1**

O=C[CH-]c1ccco1: C | 1450